# Calculated bond strengths of FC(F)C1CCCS1 (gas phase, 298.15 K, machine-learned potential, ±1.9 kJ/mol)

bond: radicals formed | bond dissociation enthalpy (kJ/mol)
C-C: F[CH]F + [CH]1CCCS1 | 363
C-H: FC(F)[C]1CCCS1 + hydrogen atom ([H]) | 382
C-H: FC(F)C1CC[CH]S1 + hydrogen atom ([H]) | 386
C-H: FC(F)C1[CH]CCS1 + hydrogen atom ([H]) | 413
C-H: FC(F)C1C[CH]CS1 + hydrogen atom ([H]) | 414
C-H: F[C](F)C1CCCS1 + hydrogen atom ([H]) | 423
C-F: fluorine atom ([F]) + F[CH]C1CCCS1 | 503